Computed bond dissociation enthalpies (isolated molecules, 298.15 K, ±2 kJ/mol)

NC(=S)Cc1ccccc1:

bond	radicals formed	bond dissociation enthalpy (kJ/mol)
C-C	N[C]=S + benzyl radical, [CH2]c1ccccc1	307.8
C-H	NC(=S)[CH]c1ccccc1 + hydrogen atom, [H]	353.9
C-C	[CH2]C(N)=S + phenyl radical, [c]1ccccc1	392.9
N-H	[NH]C(=S)Cc1ccccc1 + hydrogen atom, [H]	401.0
C-N	amino radical, [NH2] + S=[C]Cc1ccccc1	418.8
C-H	NC(=S)Cc1[c]cccc1 + hydrogen atom, [H]	471.3
C-H	NC(=S)Cc1c[c]ccc1 + hydrogen atom, [H]	471.8
C-H	NC(=S)Cc1cc[c]cc1 + hydrogen atom, [H]	473.0

NCC(=S)Br:

bond	radicals formed	bond dissociation enthalpy (kJ/mol)
C-Br	NC[C]=S + bromine atom, [Br]	268.1
C-H	N[CH]C(=S)Br + hydrogen atom, [H]	275.7
C-N	amino radical, [NH2] + [CH2]C(=S)Br	294.3
C-C	[CH2]N + S=[C]Br	327.5
N-H	[NH]CC(=S)Br + hydrogen atom, [H]	427.3

NCC(=S)CC1CCC1:

bond	radicals formed	bond dissociation enthalpy (kJ/mol)
C-N	amino radical, [NH2] + [CH2]C(=S)CC1CCC1	288.2
C-H	N[CH]C(=S)CC1CCC1 + hydrogen atom, [H]	291.9
C-C	[CH2]C(=S)CN + [CH]1CCC1	309.5
C-C	[CH2]N + S=[C]CC1CCC1	328.7
C-H	NCC(=S)[CH]C1CCC1 + hydrogen atom, [H]	344.9
C-C	NC[C]=S + [CH2]C1CCC1	352.1
C-H	NCC(=S)C[C]1CCC1 + hydrogen atom, [H]	407.0
C-H	NCC(=S)CC1[CH]CC1 + hydrogen atom, [H]	419.4
C-H	NCC(=S)CC1C[CH]C1 + hydrogen atom, [H]	420.2
N-H	[NH]CC(=S)CC1CCC1 + hydrogen atom, [H]	421.3

NCC(=S)Cc1ccco1:

bond	radicals formed	bond dissociation enthalpy (kJ/mol)
C-H	N[CH]C(=S)Cc1ccco1 + hydrogen atom, [H]	276.8
C-N	amino radical, [NH2] + [CH2]C(=S)Cc1ccco1	280.9
C-C	NC[C]=S + [CH2]c1ccco1	281.2
C-H	NCC(=S)[CH]c1ccco1 + hydrogen atom, [H]	305.2
C-C	[CH2]N + S=[C]Cc1ccco1	328.0
C-C	[CH2]C(=S)CN + [c]1ccco1	389.0
N-H	[NH]CC(=S)Cc1ccco1 + hydrogen atom, [H]	417.4
C-H	NCC(=S)Cc1c[c]co1 + hydrogen atom, [H]	501.1
C-H	NCC(=S)Cc1cc[c]o1 + hydrogen atom, [H]	501.3
C-H	NCC(=S)Cc1[c]cco1 + hydrogen atom, [H]	503.0